## Calculated bonds broken and formed (isolated molecules, 298.15 K, bond dissociation enthalpies in kJ/mol, from a machine-learned potential, ±1.9 kJ/mol)

NCOC(=O)CCO + O (water) → NCOC(=O)O + CCO (ethanol); broken C-C in NCOC(=O)CCO 396.5, O-H in O (water) 496.4; formed C-O in NCOC(=O)O 464.0, C-H in CCO (ethanol) 426.3; ΔH 892.9 - 890.3 = 2.6 kJ/mol

NCOC(=O)CF + [H][H] (hydrogen) → CF (fluoromethane) + NCOC=O; broken C-C in NCOC(=O)CF 374.8, H-H in [H][H] (hydrogen) 435.4; formed C-H in CF (fluoromethane) 422.7, C-H in NCOC=O 409.2; ΔH 810.2 - 831.9 = -21.7 kJ/mol

NCOC(=O)CS + O (water) → OCS + NCOC=O; broken C-C in NCOC(=O)CS 351.9, O-H in O (water) 496.4; formed C-O in OCS 372.7, C-H in NCOC=O 409.2; ΔH 848.3 - 781.9 = 66.4 kJ/mol